Calculated bond lengths and angles (gas phase, atoms numbered as in the SMILES, hydrogens last):

C1C[C@@H]2Cc3nnsc3C[C@@H]2CCO1

{"bond": "C1-C2", "length_angstrom": 1.520}
{"bond": "C2-C3", "length_angstrom": 1.528}
{"bond": "C3-C4", "length_angstrom": 1.534}
{"bond": "C4-C5", "length_angstrom": 1.493}
{"bond": "C5:N6", "length_angstrom": 1.367}
{"bond": "N6:N7", "length_angstrom": 1.285}
{"bond": "N7:S8", "length_angstrom": 1.692}
{"bond": "S8:C9", "length_angstrom": 1.691}
{"bond": "C9-C10", "length_angstrom": 1.497}
{"bond": "C10-C11", "length_angstrom": 1.535}
{"bond": "C11-C12", "length_angstrom": 1.533}
{"bond": "C12-C13", "length_angstrom": 1.527}
{"bond": "C13-O14", "length_angstrom": 1.414}
{"bond": "O14-C1", "length_angstrom": 1.417}
{"bond": "C11-C3", "length_angstrom": 1.544}
{"bond": "C9:C5", "length_angstrom": 1.370}

{"angle": "C2-C1-O14", "value_degrees": 110.5}
{"angle": "C1-C2-C3", "value_degrees": 115.7}
{"angle": "C2-C3-C4", "value_degrees": 111.0}
{"angle": "C2-C3-C11", "value_degrees": 113.9}
{"angle": "C4-C3-C11", "value_degrees": 111.7}
{"angle": "C3-C4-C5", "value_degrees": 110.9}
{"angle": "C4-C5-N6", "value_degrees": 122.3}
{"angle": "C4-C5-C9", "value_degrees": 123.5}
{"angle": "N6-C5-C9", "value_degrees": 114.3}
{"angle": "C5-N6-N7", "value_degrees": 114.1}
{"angle": "N6-N7-S8", "value_degrees": 111.1}
{"angle": "N7-S8-C9", "value_degrees": 93.1}
{"angle": "S8-C9-C10", "value_degrees": 128.6}
{"angle": "S8-C9-C5", "value_degrees": 107.4}

C1C[C@@H]2Cc3nnsc3C[C@H]2CCO1

{"bond": "C1-C2", "length_angstrom": 1.521}
{"bond": "C2-C3", "length_angstrom": 1.531}
{"bond": "C3-C4", "length_angstrom": 1.537}
{"bond": "C4-C5", "length_angstrom": 1.490}
{"bond": "C5:N6", "length_angstrom": 1.367}
{"bond": "N6:N7", "length_angstrom": 1.285}
{"bond": "N7:S8", "length_angstrom": 1.692}
{"bond": "S8:C9", "length_angstrom": 1.692}
{"bond": "C9-C10", "length_angstrom": 1.492}
{"bond": "C10-C11", "length_angstrom": 1.538}
{"bond": "C11-C12", "length_angstrom": 1.531}
{"bond": "C12-C13", "length_angstrom": 1.518}
{"bond": "C13-O14", "length_angstrom": 1.415}
{"bond": "O14-C1", "length_angstrom": 1.413}
{"bond": "C11-C3", "length_angstrom": 1.540}
{"bond": "C9:C5", "length_angstrom": 1.367}

{"angle": "C2-C1-O14", "value_degrees": 114.9}
{"angle": "C1-C2-C3", "value_degrees": 116.2}
{"angle": "C2-C3-C4", "value_degrees": 107.0}
{"angle": "C2-C3-C11", "value_degrees": 112.2}
{"angle": "C4-C3-C11", "value_degrees": 110.6}
{"angle": "C3-C4-C5", "value_degrees": 112.8}
{"angle": "C4-C5-N6", "value_degrees": 122.5}
{"angle": "C4-C5-C9", "value_degrees": 123.1}
{"angle": "N6-C5-C9", "value_degrees": 114.4}
{"angle": "C5-N6-N7", "value_degrees": 114.0}
{"angle": "N6-N7-S8", "value_degrees": 111.1}
{"angle": "N7-S8-C9", "value_degrees": 93.0}
{"angle": "S8-C9-C10", "value_degrees": 129.0}
{"angle": "S8-C9-C5", "value_degrees": 107.4}

C=CCC[C@@H](C=C)N(C)C

{"bond": "C1=C2", "length_angstrom": 1.332}
{"bond": "C2-C3", "length_angstrom": 1.497}
{"bond": "C3-C4", "length_angstrom": 1.529}
{"bond": "C4-C5", "length_angstrom": 1.529}
{"bond": "C5-C6", "length_angstrom": 1.506}
{"bond": "C6=C7", "length_angstrom": 1.332}
{"bond": "C5-N8", "length_angstrom": 1.469}
{"bond": "N8-C9", "length_angstrom": 1.451}
{"bond": "N8-C10", "length_angstrom": 1.452}

{"angle": "C1-C2-C3", "value_degrees": 124.4}
{"angle": "C2-C3-C4", "value_degrees": 112.1}
{"angle": "C3-C4-C5", "value_degrees": 113.2}
{"angle": "C4-C5-C6", "value_degrees": 110.4}
{"angle": "C4-C5-N8", "value_degrees": 111.2}
{"angle": "C6-C5-N8", "value_degrees": 114.1}
{"angle": "C5-C6-C7", "value_degrees": 123.9}
{"angle": "C5-N8-C9", "value_degrees": 111.6}
{"angle": "C5-N8-C10", "value_degrees": 114.3}
{"angle": "C9-N8-C10", "value_degrees": 110.3}